Calculated geometry of CN[C@@]1(NCF)CCN[C@@H](NO)[C@@H]1CO, C8H19FN4O2 (gas phase, Å, at the energy minimum)

34
C8H19FN4O2
H 2.402 0.913 2.048
H -1.516 1.993 1.370
C -1.740 -0.578 1.445
H 2.244 -0.990 0.442
O -2.860 -1.243 0.860
H 1.035 -1.084 1.714
H 1.825 -1.492 -2.202
N 0.426 1.501 1.810
H -1.940 -1.788 -1.262
O 0.004 3.751 0.269
H -1.729 0.315 -0.478
N 0.657 0.126 -1.417
H 0.354 2.153 -0.824
H 2.740 -0.130 -1.519
H -1.260 -3.437 -1.242
H -0.654 4.367 -0.059
H -0.111 0.097 -2.075
C 1.645 0.914 1.264
C -1.035 -2.379 -1.345
C -0.651 1.592 0.841
H -2.080 0.120 2.212
C 0.228 -0.572 -0.199
C 1.845 -0.407 -2.074
C -1.013 0.186 0.339
H 2.050 1.479 0.415
H 0.724 -2.578 -0.370
H -3.281 -1.771 1.539
N -0.439 2.497 -0.290
F -0.579 -2.223 -2.683
N -0.095 -1.989 -0.380
H 0.615 2.431 2.158
H -1.077 -1.305 1.913
H 1.919 0.043 -3.061
C 1.347 -0.512 0.841

Rotational constants (GHz): 0.788, 0.480, 0.397